**Calculated bond dissociation enthalpies (isolated molecules, 298.15 K, from a machine-learned potential, ±0.4 kcal/mol)**

CC(N)Oc1ccccc1:

bond: radicals formed, bond dissociation enthalpy (kcal/mol)
- C-C: [CH3] + N[CH]Oc1ccccc1, 88.9
- C-N: C[CH]Oc1ccccc1 + [NH2], 89.1
- C-O: C[CH]N + [O]c1ccccc1, 66.9
- C-O: CC(N)[O] + [c]1ccccc1, 102.2
- C-H: [CH2]C(N)Oc1ccccc1 + [H], 103.5
- C-H: C[C](N)Oc1ccccc1 + [H], 94.9
- N-H: CC([NH])Oc1ccccc1 + [H], 102.8
- C-H: CC(N)Oc1[c]cccc1 + [H], 112.4
- C-H: CC(N)Oc1c[c]ccc1 + [H], 112.3
- C-H: CC(N)Oc1cc[c]cc1 + [H], 113.7

CC(N)S:

- C-C: [CH3] + N[CH]S, 81.3
- C-N: C[CH]S + [NH2], 82.2
- C-S: C[CH]N + [SH], 69.3
- C-H: [CH2]C(N)S + [H], 101.5
- C-H: C[C](N)S + [H], 89.4
- N-H: CC([NH])S + [H], 100.0
- S-H: CC(N)[S] + [H], 87.0